**Calculated bond strengths (isolated molecules, 298.15 K, ±2 kJ/mol)**

C#CC(O)Cc1ccc(C(F)(F)F)cc1

bond: radicals formed | bond dissociation enthalpy (kJ/mol)
- C-C: [C]#C + O[CH]Cc1ccc(C(F)(F)F)cc1 | 501
- C-O: C#C[CH]Cc1ccc(C(F)(F)F)cc1 + [OH] | 349
- C-C: C#C[CH]O + [CH2]c1ccc(C(F)(F)F)cc1 | 267
- C-C: C#CC([CH2])O + FC(F)(F)c1cc[c]cc1 | 442
- C-C: C#CC(O)Cc1cc[c]cc1 + F[C](F)F | 463
- C-F: C#CC(O)Cc1ccc([C](F)F)cc1 + [F] | 499
- C-H: [C]#CC(O)Cc1ccc(C(F)(F)F)cc1 + [H] | 558
- C-H: C#C[C](O)Cc1ccc(C(F)(F)F)cc1 + [H] | 351
- O-H: C#CC([O])Cc1ccc(C(F)(F)F)cc1 + [H] | 454
- C-H: C#CC(O)[CH]c1ccc(C(F)(F)F)cc1 + [H] | 386
- C-H: C#CC(O)Cc1[c]cc(C(F)(F)F)cc1 + [H] | 475
- C-H: C#CC(O)Cc1c[c]c(C(F)(F)F)cc1 + [H] | 477

C#CCC(O)CC#C

- C-C: [C]#C + C#CCC([CH2])O | 530
- C-C: C#C[CH2] + C#CC[CH]O | 323
- C-O: C#CC[CH]CC#C + [OH] | 415
- C-H: [C]#CCC(O)CC#C + [H] | 557
- C-H: C#C[CH]C(O)CC#C + [H] | 381
- C-H: C#CC[C](O)CC#C + [H] | 401
- O-H: C#CCC([O])CC#C + [H] | 455